Enthalpies of isomers, calculated (gas phase, 298.15 K):

C10H19BO2 (±2 kJ/mol):

{"isomer": "OB(O)[C@@H]1CCCC[C@H]2CCC[C@H]21", "delta_h_relative_to_the_lowest_isomer_listed_kj_per_mol": 48.5}
{"isomer": "OB(O)[C@@H]1CC[C@@H]2CCCC[C@H]2C1", "delta_h_relative_to_the_lowest_isomer_listed_kj_per_mol": 0.0}
{"isomer": "C=C[C@@H](C[C@H](C=C)C(C)C)B(O)O", "delta_h_relative_to_the_lowest_isomer_listed_kj_per_mol": 160.2}

C11H16N2 (±1 kJ/mol):

{"isomer": "NCC/C=N\\CCc1ccccc1", "delta_h_relative_to_the_lowest_isomer_listed_kj_per_mol": 13.1}
{"isomer": "NCC/C=N/CCc1ccccc1", "delta_h_relative_to_the_lowest_isomer_listed_kj_per_mol": 0.0}

C5H6ClFO (±0.8 kJ/mol):

{"isomer": "O=C(/C=C\\CCl)CF", "delta_h_relative_to_the_lowest_isomer_listed_kj_per_mol": 4.5}
{"isomer": "O=C(/C=C/CCl)CF", "delta_h_relative_to_the_lowest_isomer_listed_kj_per_mol": 0.0}

C15H25NO (±1.1 kJ/mol):

{"isomer": "O=C(N[C@@]12CCC[C@H]1CC2)C1CCCCCC1", "delta_h_relative_to_the_lowest_isomer_listed_kj_per_mol": 100.5}
{"isomer": "O=C(N[C@@]12CCC[C@@H]1CC2)C1CCCCCC1", "delta_h_relative_to_the_lowest_isomer_listed_kj_per_mol": 0.0}

C13H22 (±2 kJ/mol):

{"isomer": "CC(C)(C)[C@@H]1C[C@H]1/C=C/C1CCC1", "delta_h_relative_to_the_lowest_isomer_listed_kj_per_mol": 2.1}
{"isomer": "CC(C)(C)/C=C/[C@@H]1C[C@H]1C1CCC1", "delta_h_relative_to_the_lowest_isomer_listed_kj_per_mol": 0.0}

C5H9NO (±1.4 kJ/mol):

{"isomer": "C=C/C=N/COC", "delta_h_relative_to_the_lowest_isomer_listed_kj_per_mol": 141.2}
{"isomer": "CC[C@@H]1CN1C=O", "delta_h_relative_to_the_lowest_isomer_listed_kj_per_mol": 87.8}
{"isomer": "NC(=O)C1CCC1", "delta_h_relative_to_the_lowest_isomer_listed_kj_per_mol": 0.0}
{"isomer": "C1C[C@@H]2NC[C@@H]2O1", "delta_h_relative_to_the_lowest_isomer_listed_kj_per_mol": 118.2}

C9H13B (±1.9 kJ/mol):

{"isomer": "CCBCc1ccccc1", "delta_h_relative_to_the_lowest_isomer_listed_kj_per_mol": 62.0}
{"isomer": "CCBc1ccc(C)cc1", "delta_h_relative_to_the_lowest_isomer_listed_kj_per_mol": 41.5}
{"isomer": "CBCCc1ccccc1", "delta_h_relative_to_the_lowest_isomer_listed_kj_per_mol": 54.7}
{"isomer": "CB(C)Cc1ccccc1", "delta_h_relative_to_the_lowest_isomer_listed_kj_per_mol": 0.0}

C9H7F3O3S (±1.1 kJ/mol):

{"isomer": "O=C1OC[C@@H](OC(F)(F)F)[C@@H]1c1cccs1", "delta_h_relative_to_the_lowest_isomer_listed_kj_per_mol": 0.0}
{"isomer": "O=C1OC[C@@H](OC(F)(F)F)[C@H]1c1cccs1", "delta_h_relative_to_the_lowest_isomer_listed_kj_per_mol": 3.5}